Vibrations (calculated, isolated molecules, harmonic):

**O=[N+]([O-])C/C=C/Cc1ccccc1, C10H11NO2**

Harmonic vibrations (cm^-1): 20, 25, 32, 57, 97, 181, 215, 297, 311, 335, 410, 464, 479, 507, 623, 629, 676, 712, 715, 768, 799, 831, 860, 925, 931, 944, 966, 988, 1005, 1006, 1019, 1039, 1052, 1101, 1128, 1173, 1199, 1206, 1212, 1234, 1304, 1334, 1335, 1348, 1363, 1381, 1411, 1480, 1481, 1489, 1535, 1615, 1634, 1656, 1721, 3029, 3066, 3094, 3141, 3171, 3171, 3173, 3187, 3188, 3198, 3209
Zero-point energy: 121.3 kcal/mol
Entropy at 298.15 K (vibrations below 60 cm^-1 counted as 60): 460.1 J/(mol K)
Rotational constants (GHz): 1.467, 0.394, 0.356

**O=[N+]([O-])C/C=C\Cc1ccccc1, C10H11NO2**

Harmonic vibrations (cm^-1): 23, 29, 37, 57, 99, 196, 212, 275, 344, 410, 426, 472, 489, 538, 592, 628, 650, 708, 719, 762, 799, 840, 864, 919, 933, 938, 982, 992, 1001, 1009, 1010, 1019, 1050, 1094, 1120, 1173, 1202, 1204, 1226, 1234, 1286, 1320, 1335, 1342, 1367, 1402, 1439, 1478, 1488, 1496, 1534, 1612, 1634, 1653, 1710, 3046, 3104, 3114, 3152, 3168, 3176, 3181, 3187, 3195, 3196, 3208
Zero-point energy: 121.7 kcal/mol
Entropy at 298.15 K (vibrations below 60 cm^-1 counted as 60): 456.8 J/(mol K)
Rotational constants (GHz): 1.699, 0.412, 0.352

**O=[N+]([O-])C/C=C/F, C3H4FNO2**

Harmonic vibrations (cm^-1): 21, 81, 181, 283, 334, 475, 515, 663, 760, 851, 931, 946, 964, 1136, 1177, 1227, 1283, 1348, 1368, 1409, 1483, 1620, 1734, 3104, 3177, 3212, 3213
Zero-point energy: 47.9 kcal/mol
Entropy at 298.15 K (vibrations below 60 cm^-1 counted as 60): 350.9 J/(mol K)
Rotational constants (GHz): 6.741, 1.253, 1.191

**O=[N+]([O-])C/C=C\F, C3H4FNO2**

Harmonic vibrations (cm^-1): 17, 48, 208, 236, 426, 490, 606, 665, 749, 797, 934, 939, 987, 1018, 1149, 1235, 1273, 1338, 1401, 1427, 1486, 1620, 1733, 3088, 3187, 3224, 3244
Zero-point energy: 47.9 kcal/mol
Entropy at 298.15 K (vibrations below 60 cm^-1 counted as 60): 350.9 J/(mol K)
Rotational constants (GHz): 6.165, 1.461, 1.269

**O=[N+]([O-])C/C=C/O, C3H5NO3**

Harmonic vibrations (cm^-1): 26, 81, 175, 286, 323, 465, 477, 520, 659, 755, 836, 926, 957, 978, 1120, 1162, 1214, 1284, 1344, 1352, 1404, 1420, 1482, 1616, 1726, 3100, 3170, 3181, 3206, 3818
Zero-point energy: 55.8 kcal/mol
Entropy at 298.15 K (vibrations below 60 cm^-1 counted as 60): 354.1 J/(mol K)
Rotational constants (GHz): 6.643, 1.288, 1.221

**O=[N+]([O-])C/C=C\O, C3H5NO3**

Harmonic vibrations (cm^-1): 64, 147, 208, 258, 460, 473, 620, 662, 676, 733, 815, 924, 964, 974, 1037, 1145, 1239, 1281, 1348, 1392, 1425, 1447, 1487, 1614, 1701, 3084, 3181, 3204, 3232, 3644
Zero-point energy: 56.4 kcal/mol
Entropy at 298.15 K (vibrations below 60 cm^-1 counted as 60): 341.6 J/(mol K)
Rotational constants (GHz): 5.365, 1.984, 1.590